Computed bonds broken and formed (gas phase, 298.15 K, bond dissociation enthalpies in kJ/mol, machine-learned potential, ±2 kJ/mol)

FC(F)c1ccnnn1 + F → FC(F)F + c1cnnnc1: ΔH 4 kJ/mol
  broken: C-C in FC(F)c1ccnnn1 417, F-H in F 570
  formed: C-F in FC(F)F 534, C-H in c1cnnnc1 449